**Calculated reaction energies (isolated molecules, 298.15 K, ±0.03 eV)**

reaction: ΔH (eV); Gibbs energy of reaction (eV)
- CC(=O)Nc1cc(C#N)[nH]n1 + ClCl (chlorine) = N#Cc1cc(NC(=O)CCl)n[nH]1 + Cl (hydrogen chloride): -1.136; -1.081
- CC(=O)Nc1cc(C#N)[nH]n1 + O (water) = CC(=O)Nc1cc(C(N)=O)[nH]n1: -1.006; -0.532
- CC(=O)Nc1cc(C#N)[nH]n1 + O (water) = CC(=O)O (acetic acid) + N#Cc1cc(N)n[nH]1: 0.112; 0.058
- CC(=O)Nc1cc(C#N)[nH]n1 + O[N+](=O)[O-] (nitric acid) = CC(=O)Nc1n[nH]c(C#N)c1[N+](=O)[O-] + O (water): -0.893; -0.790
- CCCC(=O)N(C)CSC + OO (hydrogen peroxide) = CCCC(=O)N(C)CS(C)=O + O (water): -2.215; -2.136
- CCCC(=O)N(C)CSC + ClCl (chlorine) = CSCN(C)C(=O)CC(C)Cl + Cl (hydrogen chloride): -1.385; -1.325
- CCCC(=O)N(C)CSC + O (water) = CCCC(=O)O + CNCSC: 0.232; 0.168
- CCCC(=O)N(C)CSC + C (methane) = CCC (propane) + CSCN(C)C(C)=O: 0.115; 0.036